**Bonds broken and formed (calculated, gas phase, 298.15 K, bond dissociation enthalpies in kJ/mol, ±2 kJ/mol)**

CCC(Cl)c1ccco1 + chloromethane (CCl) -> CCC(C)Cl + 2-chlorofuran (Clc1ccco1); broken C-C in CCC(Cl)c1ccco1 455.8, C-Cl in chloromethane (CCl) 349.7; formed C-C in CCC(C)Cl 372.4, C-Cl in 2-chlorofuran (Clc1ccco1) 423.1; ΔH 805.5 - 795.5 = 10.0 kJ/mol

CS(=O)(=O)C1CCCC(C(N)=O)N1 + hydrogen peroxide (OO) -> CS(=O)(=O)O + NC(=O)C1CCCC(O)N1; broken S-C in CS(=O)(=O)C1CCCC(C(N)=O)N1 277.4, O-O in hydrogen peroxide (OO) 209.5; formed S-O in CS(=O)(=O)O 378.3, C-O in NC(=O)C1CCCC(O)N1 393.2; ΔH 486.9 - 771.5 = -284.6 kJ/mol